# Electron affinities of radicals (computed, gas phase, 298.15 K, machine-learned potential, ±0.6 kcal/mol)

radical,anion,electron affinity (kcal/mol)
NCC1=Cc2cccc(Cc3ccccc3)c2[N]1,NCc1cc2cccc(Cc3ccccc3)c2[n-]1,62.5
NCC1=Cc2cccc(CN)c2[N]1,NCc1cc2cccc(CN)c2[n-]1,62.8
NCC1=Cc2cccc(Cl)c2[N]1,NCc1cc2cccc(Cl)c2[n-]1,65.1
NCC1=Cc2cccc(C(N)=O)c2[N]1,NCc1cc2cccc(C(N)=O)c2[n-]1,69.7
[NH]C(=O)c1cccc2cc(CN)[nH]c12,[NH-]C(=O)c1cccc2cc(CN)[nH]c12,75.1